Bond strengths, computed (gas phase, 298.15 K, some bonds left out, machine-learned potential, ±2 kJ/mol)

COC(=O)CNCC#N

bond: radicals formed | bond dissociation enthalpy (kJ/mol)
C-O: methoxy radical (C[O]) + N#CCNC[C]=O | 422
C-C: CO[C]=O + [CH2]NCC#N | 365
C-N: [CH2]C(=O)OC + N#CC[NH] | 340
C-N: COC(=O)C[NH] + [CH2]C#N | 312
C-C: [CH2]NCC(=O)OC + [C]#N | 467
C-H: [CH2]OC(=O)CNCC#N + hydrogen atom ([H]) | 418
C-H: COC(=O)[CH]NCC#N + hydrogen atom ([H]) | 350
N-H: COC(=O)C[N]CC#N + hydrogen atom ([H]) | 411
C-H: COC(=O)CN[CH]C#N + hydrogen atom ([H]) | 354

OCCC1CNCN1

C-O: hydroxyl radical ([OH]) + [CH2]CC1CNCN1 | 406
C-C: [CH2]O + [CH2]C1CNCN1 | 378
C-C: [CH2]CO + [CH]1CNCN1 | 363
O-H: [O]CCC1CNCN1 + hydrogen atom ([H]) | 450
C-H: O[CH]CC1CNCN1 + hydrogen atom ([H]) | 388
C-H: OC[CH]C1CNCN1 + hydrogen atom ([H]) | 422
C-H: OCC[C]1CNCN1 + hydrogen atom ([H]) | 395
C-H: OCCC1[CH]NCN1 + hydrogen atom ([H]) | 389
N-H: OCCC1C[N]CN1 + hydrogen atom ([H]) | 386
C-H: OCCC1CN[CH]N1 + hydrogen atom ([H]) | 393
N-H: OCCC1CNC[N]1 + hydrogen atom ([H]) | 387

COc1cccc(O)c1

C-O: methyl radical ([CH3]) + [O]c1cccc(O)c1 | 270
C-O: methoxy radical (C[O]) + Oc1c[c]ccc1 | 427
C-O: COc1c[c]ccc1 + hydroxyl radical ([OH]) | 466
C-H: [CH2]Oc1cccc(O)c1 + hydrogen atom ([H]) | 409
C-H: COc1[c]ccc(O)c1 + hydrogen atom ([H]) | 476
C-H: COc1c[c]cc(O)c1 + hydrogen atom ([H]) | 471
C-H: COc1cc[c]c(O)c1 + hydrogen atom ([H]) | 478
O-H: COc1cccc([O])c1 + hydrogen atom ([H]) | 361
C-H: COc1[c]c(O)ccc1 + hydrogen atom ([H]) | 477

NC(=O)CC(=O)NCO

C-N: amino radical ([NH2]) + O=[C]CC(=O)NCO | 425
C-C: N[C]=O + [CH2]C(=O)NCO | 358
C-C: [CH2]C(N)=O + O=[C]NCO | 367
C-N: NC(=O)C[C]=O + [NH]CO | 420
C-N: [NH]C(=O)CC(N)=O + [CH2]O | 419
C-O: [CH2]NC(=O)CC(N)=O + hydroxyl radical ([OH]) | 386
N-H: [NH]C(=O)CC(=O)NCO + hydrogen atom ([H]) | 479
C-H: NC(=O)[CH]C(=O)NCO + hydrogen atom ([H]) | 390
N-H: NC(=O)CC(=O)[N]CO + hydrogen atom ([H]) | 466
C-H: NC(=O)CC(=O)N[CH]O + hydrogen atom ([H]) | 385
O-H: NC(=O)CC(=O)NC[O] + hydrogen atom ([H]) | 450